# Geometry and vibrations of N/C=N/Cc1cccs1, C6H8N2S, computed (gas phase, Å, at the energy minimum)

17
C6H8N2S
N 3.4864 0.6230 -0.8994
C 2.4583 -0.0627 -0.3033
N 1.5463 0.5202 0.3587
C 0.5663 -0.3319 1.0032
C -0.8153 -0.0524 0.4932
C -1.8345 -0.9430 0.3033
C -3.0363 -0.3246 -0.1426
C -2.8982 1.0255 -0.2833
S -1.3162 1.5486 0.1175
H 3.9141 0.1893 -1.6969
H 3.3406 1.6154 -0.9803
H 2.5216 -1.1494 -0.4075
H 0.7738 -1.4005 0.8601
H 0.6020 -0.1332 2.0768
H -1.7251 -2.0037 0.4763
H -3.9500 -0.8571 -0.3563
H -3.6338 1.7363 -0.6196

Vibrational wavenumbers, cm⁻¹: 23, 54, 146, 216, 267, 316, 366, 427, 479, 571, 579, 598, 643, 693, 708, 767, 831, 871, 910, 958, 1011, 1029, 1063, 1097, 1162, 1199, 1233, 1274, 1300, 1355, 1394, 1414, 1484, 1495, 1580, 1635, 1749, 2977, 3046, 3049, 3203, 3222, 3252, 3580, 3706
Zero-point energy: 352.5 kJ/mol
Entropy at 298.15 K (vibrations below 60 cm^-1 counted as 60): 391.1 J/(mol K)
Rotational constants (GHz): 3.562, 0.734, 0.662